Distorted molecules, calculated positions (Å) and forces (eV/Å, ±0.009). Atoms in the order of the SMILES, hydrogens last

**C=C/C=C(/C(=O)O)C(C)C**

Energy above the relaxed shape: 1.32 eV

C1: at (-1.31, 2.72, 2.03); force (-4.79, -0.39, -8.03)
C2: at (-1.04, 1.80, 1.01); force (-0.60, 1.41, 2.86)
C3: at (-0.04, 0.82, 1.21); force (0.99, 0.20, 0.72)
C4: at (0.34, -0.11, 0.34); force (0.33, -2.05, -1.53)
C5: at (1.50, -1.03, 0.61); force (-0.69, 3.95, 5.54)
O6: at (2.03, -1.82, -0.04); force (1.31, -2.61, -2.50)
O7: at (2.03, -0.74, 1.97); force (1.57, -2.95, -2.04)
C8: at (-0.31, -0.45, -0.99); force (-1.22, 2.24, -0.63)
C9: at (0.62, -0.09, -2.16); force (-0.70, 0.72, -0.11)
C10: at (-0.86, -1.86, -1.07); force (0.25, -0.42, -1.36)
H11: at (-0.87, 2.73, 2.88); force (2.87, 0.19, 5.09)
H12: at (-2.23, 3.40, 1.81); force (1.88, -1.01, 0.80)
H13: at (-1.67, 1.73, 0.16); force (-0.34, 0.33, -0.62)
H14: at (0.52, 0.89, 2.14); force (-0.09, -0.02, -0.23)
H15: at (2.79, -1.46, 2.01); force (-2.25, 2.32, 0.00)
H16: at (-1.15, 0.27, -1.16); force (0.46, -0.69, 0.59)
H17: at (1.46, -0.74, -2.19); force (0.99, -0.34, 0.00)
H18: at (0.91, 0.98, -2.10); force (0.04, -0.80, 0.08)
H19: at (0.10, -0.21, -3.11); force (-0.11, -0.05, 0.13)
H20: at (0.01, -2.52, -1.05); force (-0.31, -0.28, -0.22)
H21: at (-1.51, -2.15, -0.26); force (-0.28, 0.19, 0.25)
H22: at (-1.41, -1.99, -2.06); force (0.69, 0.07, 1.21)

**FC[C@@H]1CC[C@H]([SiH3])C1**

Energy above the relaxed shape: 0.80 eV

F1: at (2.34, -1.19, 2.19); force (-0.27, -0.82, 0.81)
C2: at (2.25, -0.15, 1.30); force (0.86, 0.20, 1.05)
C3: at (1.21, -0.40, 0.32); force (-0.23, -0.57, -3.56)
C4: at (1.11, 0.78, -0.81); force (1.15, -3.18, 1.64)
C5: at (-0.20, 0.57, -1.45); force (-2.99, 0.89, -0.29)
C6: at (-1.02, -0.38, -0.49); force (0.42, -2.15, -1.89)
Si7: at (-2.74, 0.10, -0.20); force (-2.31, -0.40, -0.67)
C8: at (-0.22, -0.52, 0.76); force (0.88, 0.55, 1.91)
H9: at (3.24, -0.09, 0.90); force (0.67, 0.24, -0.91)
H10: at (2.12, 0.75, 1.89); force (-0.48, 0.47, 0.17)
H11: at (1.46, -1.36, -0.25); force (-0.12, 1.03, 0.64)
H12: at (1.93, 0.67, -1.47); force (0.89, 0.13, -0.69)
H13: at (1.22, 1.66, -0.25); force (-0.11, 1.65, 0.47)
H14: at (-0.74, 1.56, -1.43); force (0.47, -0.90, -0.54)
H15: at (-0.25, 0.16, -2.49); force (0.47, 0.54, 1.00)
H16: at (-1.07, -1.43, -0.99); force (0.14, 1.39, 0.67)
H17: at (-3.57, 0.13, -1.53); force (0.75, 0.10, 1.01)
H18: at (-2.82, 1.36, 0.50); force (0.07, 0.61, 0.04)
H19: at (-3.46, -0.86, 0.70); force (0.31, 0.07, -0.26)
H20: at (-0.35, 0.39, 1.40); force (-0.40, -0.61, -0.04)
H21: at (-0.38, -1.43, 1.38); force (-0.19, 0.75, -0.54)

**CO/C(O)=C\C(=O)CP(C)C**

Energy above the relaxed shape: 10.20 eV

C1: at (-1.52, 2.43, 0.83); force (-0.33, 7.48, -10.23)
O2: at (-1.24, 1.59, -0.28); force (-4.01, -4.43, 1.14)
C3: at (-2.23, 0.29, -0.16); force (1.65, 18.14, 5.02)
O4: at (-3.35, 0.70, 0.25); force (8.21, 19.10, -4.09)
C5: at (-2.17, -0.73, -0.65); force (9.48, -15.92, -8.92)
C6: at (-0.61, -1.22, -1.16); force (-7.03, -0.91, 0.88)
O7: at (-0.68, -2.33, -1.52); force (0.52, -3.78, -1.24)
C8: at (0.53, -0.47, -1.22); force (1.78, 5.32, 2.07)
P9: at (1.24, -0.29, 0.52); force (0.19, -1.37, -0.10)
C10: at (1.83, -2.13, 0.75); force (0.61, 1.71, -5.83)
C11: at (2.74, 0.71, 0.09); force (5.09, -14.58, 3.00)
H12: at (-0.68, 3.06, 0.58); force (0.49, 0.71, 1.24)
H13: at (-2.38, 3.26, 0.81); force (0.99, -2.41, -0.55)
H14: at (-1.48, 2.07, 1.66); force (0.57, -4.67, 9.37)
H15: at (-3.81, 0.15, 0.51); force (-12.92, -15.47, 7.25)
H16: at (-2.85, -1.47, -0.85); force (-1.48, -1.48, -0.18)
H17: at (1.21, -0.83, -1.95); force (0.85, -0.27, -0.76)
H18: at (0.15, 0.60, -1.30); force (1.10, -1.09, -0.64)
H19: at (1.02, -2.77, 0.84); force (-1.81, -0.83, 0.12)
H20: at (2.41, -2.54, -0.25); force (-1.18, 1.15, 2.42)
H21: at (2.41, -2.26, 1.56); force (2.32, -0.20, 2.92)
H22: at (3.38, -0.03, -0.81); force (-1.58, 2.76, 2.70)
H23: at (3.32, 0.77, 1.09); force (-0.40, -0.28, -1.73)
H24: at (2.51, 1.53, -0.14); force (-3.12, 11.32, -3.87)

**CC(=O)C(=O)c1ccccc1**

Energy above the relaxed shape: 1.73 eV

C1: at (-2.56, 0.50, 2.41); force (0.48, -0.81, -2.66)
C2: at (-1.25, 0.79, 1.60); force (1.14, 1.10, 3.63)
O3: at (-0.35, 1.41, 2.22); force (-1.38, -1.18, -1.87)
C4: at (-1.13, 0.37, 0.13); force (0.84, 0.87, 3.89)
O5: at (-2.17, 0.40, -0.41); force (-3.18, -0.10, -2.51)
C6: at (0.13, 0.04, -0.46); force (0.95, -1.09, -0.13)
C7: at (0.05, -0.10, -1.81); force (7.32, -1.56, -0.08)
C8: at (1.39, -0.48, -2.49); force (-8.20, 1.88, -2.44)
C9: at (2.40, -0.72, -1.76); force (4.66, -1.39, 1.53)
C10: at (2.37, -0.67, -0.37); force (4.41, -0.94, 0.16)
C11: at (1.33, -0.32, 0.31); force (-4.36, 2.70, 1.82)
H12: at (-3.41, 0.90, 1.83); force (0.25, 0.20, 0.51)
H13: at (-2.46, 0.89, 3.41); force (-0.04, 0.03, 0.14)
H14: at (-2.74, -0.60, 2.36); force (0.23, 0.54, 0.44)
H15: at (-0.71, 0.09, -2.43); force (-3.07, 0.73, -1.63)
H16: at (1.35, -0.52, -3.59); force (0.31, -0.03, 0.73)
H17: at (3.32, -0.97, -2.26); force (0.38, -0.12, 0.13)
H18: at (3.33, -0.83, 0.18); force (-0.72, -0.04, -0.51)
H19: at (1.34, -0.01, 1.39); force (-0.02, -0.81, -1.14)